Enthalpies of isomers, computed (gas phase, 298.15 K)

**C5H8N2O (±0.8 kJ/mol)**

isomer: enthalpy above the lowest of these (kJ/mol)
- CN(/C=C\C#N)CO: 0
- CN(/C=C/C#N)CO: 2

**C6H12O2 (±0.8 kJ/mol)**

- C/C=C(\O)CCCO: 0
- C/C=C(/O)CCCO: 5

**C5H6F3N3S (±2 kJ/mol)**

- NCCc1nnc(C(F)(F)F)s1: 34
- CNCc1nsc(C(F)(F)F)n1: 0

**C8H11NO3 (±0.9 kJ/mol)**

- CC(C)[C@H]1C(=O)NC(=O)[C@@H]1C=O: 0
- CC(C)[C@H]1C(=O)NC(=O)[C@H]1C=O: 15

**C6H12O4 (±1.9 kJ/mol)**

- COCCOCOCC=O: 178
- O=CCOCOCCCO: 131
- COCC[C@H](O)OC(C)=O: 0

**C10H10ClNO2 (±1 kJ/mol)**

- Nc1ccc([C@H]2COC(=O)[C@@H]2Cl)cc1: 0
- Nc1ccc([C@H]2COC(=O)[C@H]2Cl)cc1: 6